## Computed geometry and vibrations (gas phase, Å, at the energy minimum)

### CP(C)[P@H]CCCl, C4H11ClP2

18
CP(C)[P@H]CCCl
H 0.2391 0.0172 -2.0628
H -1.6483 1.7254 -2.0364
H -0.0521 2.1348 0.5406
P 0.8806 0.3946 -0.8565
H -2.0802 1.0216 -0.4684
H 0.3159 -2.8055 -1.2162
Cl -2.4517 3.3389 -0.5352
P -0.2150 -1.0576 0.3955
C -0.1173 1.9285 -0.5295
H 1.8139 -0.7973 1.7800
C 0.6642 -2.5574 -0.2148
H 0.4672 -1.5446 2.6689
H 0.3762 2.7568 -1.0383
H 1.7458 -2.4205 -0.2347
C 0.7370 -0.7727 1.9480
H 0.4239 -3.3924 0.4427
C -1.5628 1.8394 -0.9595
H 0.4636 0.1909 2.3768

Frequencies (harmonic, cm-1): 25, 59, 85, 139, 180, 195, 198, 226, 230, 266, 328, 461, 679, 681, 709, 723, 737, 755, 832, 849, 891, 919, 971, 984, 1073, 1149, 1229, 1305, 1315, 1323, 1331, 1466, 1467, 1472, 1478, 1480, 1497, 2377, 3026, 3029, 3050, 3094, 3099, 3115, 3117, 3121, 3128, 3161
Zero-point energy: 90.1 kcal/mol
Entropy at 298.15 K (vibrations below 60 cm^-1 counted as 60): 434.3 J/(mol K)
Rotational constants (GHz): 2.884, 0.589, 0.562

### CN(C)C[P@](C)[C@H]1CCC[C@H](O)[C@@H]1Cl, C10H21ClNOP

35
CN(C)C[P@](C)[C@H]1CCC[C@H](O)[C@@H]1Cl
H 0.9198 -1.1302 -1.3764
H -1.6368 1.5540 0.6659
C 1.1659 0.7598 -0.4867
H -1.1149 0.5986 3.0897
H 3.7419 -0.3616 -0.5443
H -3.7423 1.7726 -1.2023
C -1.1168 -0.4526 2.7953
O 2.0473 -0.0267 -2.6099
H 0.3057 1.1613 -1.0142
C 2.9086 -1.0684 -0.5800
H -2.9142 0.3429 0.8262
C 2.5249 -1.4938 0.8340
C -1.9383 0.5500 0.3525
H -2.7599 1.6670 -2.6784
C 0.8259 0.3887 0.9543
H -2.7168 -0.6973 -2.6461
N -2.0252 0.5192 -1.1000
H 0.5815 1.3108 1.4908
H 3.3843 -1.9364 1.3382
C 1.7355 -0.4070 -1.2862
H -3.7439 -0.7242 -1.1950
H 2.8140 0.4280 1.7513
Cl 2.3739 2.1182 -0.4837
H 1.7283 -0.6153 2.6456
H 1.7527 -2.2655 0.7825
C -2.7147 1.7001 -1.5912
H 3.2301 -1.9227 -1.1752
H -2.1042 -0.8722 2.9849
C -2.7047 -0.6810 -1.5581
H -2.1794 -1.5643 -1.2016
C 2.0102 -0.3036 1.6390
H -0.4031 -0.9948 3.4124
H 2.6477 0.7237 -2.5542
H -2.1701 2.5955 -1.2950
P -0.7129 -0.6730 1.0155

Frequencies (harmonic, cm-1): 19, 49, 64, 90, 120, 135, 161, 193, 202, 207, 234, 245, 261, 281, 294, 312, 334, 358, 379, 395, 398, 450, 459, 483, 557, 641, 696, 720, 724, 741, 836, 852, 866, 886, 896, 913, 916, 938, 977, 1050, 1064, 1071, 1076, 1085, 1113, 1123, 1135, 1154, 1162, 1194, 1198, 1235, 1262, 1281, 1287, 1304, 1305, 1322, 1326, 1336, 1345, 1366, 1377, 1392, 1404, 1436, 1442, 1458, 1471, 1476, 1481, 1492, 1492, 1495, 1503, 1506, 1507, 1518, 2912, 2937, 2944, 3020, 3026, 3032, 3036, 3038, 3040, 3045, 3075, 3082, 3085, 3087, 3099, 3113, 3123, 3132, 3133, 3133, 3788
Zero-point energy: 192.1 kcal/mol
Entropy at 298.15 K (vibrations below 60 cm^-1 counted as 60): 537.4 J/(mol K)
Rotational constants (GHz): 0.651, 0.420, 0.342